# Calculated electron affinities of radicals (isolated molecules, 298.15 K, ±0.4 kcal/mol)

radical	anion	electron affinity (kcal/mol)
[C]#CC(C)CCO	[C-]#CC(C)CCO	74.0
C#CC(C)CC[O]	C#CC(C)CC[O-]	46.5